Conformers of C[S@@](=O)C1=CCC[C@H]1C(N)=O (calculated, gas phase, atoms numbered as in the SMILES, hydrogens last, from a machine-learned potential, ±0.4 kJ/mol)

conformer: shape | energy above the lowest (kJ/mol)
1: C1-S2-C4-C5 108°; C7-C8-C9-N10 174°; C8-C9-N10-H21 -13°; hydrogen bond N10-H···O3 1.85 Å | 0.00
2: C1-S2-C4-C5 133°; C7-C8-C9-N10 111°; C8-C9-N10-H21 179°; hydrogen bond N10-H···O3 1.84 Å | 6.47
3: C1-S2-C4-C5 -106°; C7-C8-C9-N10 -146°; C8-C9-N10-H21 3° | 17.33